Reaction enthalpies from bond strengths, calculated (gas phase, 298.15 K, bond dissociation enthalpies in kJ/mol, ±1.9 kJ/mol)

CCC(N)CC=O + Br -> CCBr + NCCC=O; broken C-C in CCC(N)CC=O 342.5, Br-H in Br 364.7; formed C-Br in CCBr 296.5, C-H in NCCC=O 384.8; ΔH 707.2 - 681.3 = 25.9 kJ/mol